## Electron affinities of radicals (calculated, isolated molecules, 298.15 K, from a machine-learned potential, ±0.5 kcal/mol)

{"radical": "C=CCC=N[CH]C(=O)O", "anion": "C=CCC=N[CH-]C(=O)O", "electron_affinity_kcal_per_mol": 48.1}
{"radical": "C=CCC=NCC([O])=O", "anion": "C=CCC=NCC(=O)[O-]", "electron_affinity_kcal_per_mol": 85.4}
{"radical": "C=CCC=N[CH]C(C)=O", "anion": "C=CCC=N[CH-]C(C)=O", "electron_affinity_kcal_per_mol": 43.7}
{"radical": "[CH2]C(=O)CN=CCC=C", "anion": "C=CCC=NCC([CH2-])=O", "electron_affinity_kcal_per_mol": 47.0}
{"radical": "C=CCC=NC[S]", "anion": "C=CCC=NC[S-]", "electron_affinity_kcal_per_mol": 51.6}
{"radical": "C=CCC=N[CH]S(C)(=O)=O", "anion": "C=CCC=N[CH-]S(C)(=O)=O", "electron_affinity_kcal_per_mol": 50.9}
{"radical": "[CH2]S(=O)(=O)CN=CCC=C", "anion": "C=CCC=NCS([CH2-])(=O)=O", "electron_affinity_kcal_per_mol": 54.4}